## Effects of one substituent (calculated, gas phase, 298.15 K, from a machine-learned potential, ±0.6 kcal/mol)

### Bond dissociation enthalpy

substituent,molecule,product,bond dissociation enthalpy (kcal/mol)
benzyl,NC(=O)c1cnc(Cc2ccccc2)cn1,NC(=O)c1cnc(Cc2ccccc2)[c]n1 + [H],107.8
cyclopropyl,NC(=O)c1cnc(C2CC2)cn1,NC(=O)c1cnc(C2CC2)[c]n1 + [H],107.7
amino,NC(=O)c1cnc(N)cn1,NC(=O)c1cnc(N)[c]n1 + [H],106.4
methylsulfonyl,CS(=O)(=O)c1cnc(C(N)=O)cn1,CS(=O)(=O)c1[c]nc(C(N)=O)cn1 + [H],110.8
vinyl,C=Cc1cnc(C(N)=O)cn1,C=Cc1[c]nc(C(N)=O)cn1 + [H],107.3
H,NC(=O)c1cnccn1,NC(=O)c1cnc[c]n1 + [H],108.3
acetyl,CC(=O)c1cnc(C(N)=O)cn1,CC(=O)c1[c]nc(C(N)=O)cn1 + [H],109.9
trifluoromethyl,NC(=O)c1cnc(C(F)(F)F)cn1,NC(=O)c1cnc(C(F)(F)F)[c]n1 + [H],109.1

substituent,molecule,product,bond dissociation enthalpy (kcal/mol)
acetoxy,CC(=O)Oc1ccc2c(C)c[nH]c2c1,CC(=O)Oc1[c]c2[nH]cc(C)c2cc1 + [H],113.9
carboxy,Cc1c[nH]c2cc(C(=O)O)ccc12,Cc1c[nH]c2[c]c(C(=O)O)ccc12 + [H],115.6
methoxy,COc1ccc2c(C)c[nH]c2c1,COc1[c]c2[nH]cc(C)c2cc1 + [H],113.7
H,Cc1c[nH]c2ccccc12,Cc1c[nH]c2[c]cccc12 + [H],113.3
dimethylamino,Cc1c[nH]c2cc(N(C)C)ccc12,Cc1c[nH]c2[c]c(N(C)C)ccc12 + [H],112.4
vinyl,C=Cc1ccc2c(C)c[nH]c2c1,C=Cc1[c]c2[nH]cc(C)c2cc1 + [H],113.1
cyclopropyl,Cc1c[nH]c2cc(C3CC3)ccc12,Cc1c[nH]c2[c]c(C3CC3)ccc12 + [H],113.2
formyl,Cc1c[nH]c2cc(C=O)ccc12,Cc1c[nH]c2[c]c(C=O)ccc12 + [H],114.4

### Proton affinity

substituent,molecule,product,proton affinity (kcal/mol)
chloro,CC(C)OC(=O)CCl,CC(C)OC(=[OH+])CCl,199.9
amino,CC(C)OC(=O)CN,CC(C)OC(=[OH+])CN,212.6
tert-butyl,CC(C)OC(=O)CC(C)(C)C,CC(C)OC(=[OH+])CC(C)(C)C,206.5
methoxy,COCC(=O)OC(C)C,COCC(=[OH+])OC(C)C,208.6
trimethylsilyl,CC(C)OC(=O)C[Si](C)(C)C,CC(C)OC(=[OH+])C[Si](C)(C)C,210.6
2-furyl,CC(C)OC(=O)Cc1ccco1,CC(C)OC(=[OH+])Cc1ccco1,209.1
methoxymethyl,COCCC(=O)OC(C)C,COCCC(=[OH+])OC(C)C,215.8
phenoxy,CC(C)OC(=O)COc1ccccc1,CC(C)OC(=[OH+])COc1ccccc1,206.4